## Enthalpies of homolysis, computed (gas phase, 298.15 K, ±0.02 eV)

### CSc1nc(CN)cs1

bond: radicals formed | enthalpy of homolysis (eV)
- C-S: [CH3] + NCc1csc([S])n1 | 2.915
- C-S: C[S] + NCc1cs[c]n1 | 3.769
- C-C: CSc1n[c]cs1 + [CH2]N | 4.303
- C-N: [CH2]c1csc(SC)n1 + [NH2] | 3.198
- C-H: [CH2]Sc1nc(CN)cs1 + [H] | 4.138
- C-H: CSc1nc([CH]N)cs1 + [H] | 3.472
- N-H: CSc1nc(C[NH])cs1 + [H] | 4.340
- C-H: CSc1nc(CN)[c]s1 + [H] | 5.138

### O=CC=CC1CC1F

- C-C: [CH]=O + [CH]=CC1CC1F | 4.269
- C-C: [CH]=CC=O + FC1[CH]C1 | 4.870
- C-F: O=CC=CC1[CH]C1 + [F] | 5.162
- C-H: O=[C]C=CC1CC1F + [H] | 3.920
- C-H: O=C[C]=CC1CC1F + [H] | 4.906
- C-H: O=CC=[C]C1CC1F + [H] | 4.700
- C-H: O=CC=C[C]1CC1F + [H] | 4.099
- C-H: O=CC=CC1[CH]C1F + [H] | 4.707
- C-H: O=CC=CC1C[C]1F + [H] | 4.634

### C#Cc1cccc(S(=O)(=O)NCC)c1

- C-C: [C]#C + CCNS(=O)(=O)c1c[c]ccc1 | 6.053
- C-S: C#Cc1c[c]ccc1 + CCN[S](=O)=O | 3.661
- N-S: C#Cc1cccc([S](=O)=O)c1 + CC[NH] | 3.243
- C-N: C#Cc1cccc(S([NH])(=O)=O)c1 + [CH2]C | 3.894
- C-C: C#Cc1cccc(S(=O)(=O)N[CH2])c1 + [CH3] | 3.723
- C-H: [C]#Cc1cccc(S(=O)(=O)NCC)c1 + [H] | 5.717
- C-H: C#Cc1[c]ccc(S(=O)(=O)NCC)c1 + [H] | 4.959
- C-H: C#Cc1c[c]cc(S(=O)(=O)NCC)c1 + [H] | 4.914
- C-H: C#Cc1cc[c]c(S(=O)(=O)NCC)c1 + [H] | 4.970
- N-H: C#Cc1cccc(S(=O)(=O)[N]CC)c1 + [H] | 4.380
- C-H: C#Cc1cccc(S(=O)(=O)N[CH]C)c1 + [H] | 4.097
- C-H: C#Cc1cccc(S(=O)(=O)NC[CH2])c1 + [H] | 4.432
- C-H: C#Cc1[c]c(S(=O)(=O)NCC)ccc1 + [H] | 5.004

### NCNC(CC(O)Cl)Sc1nnncc1F

- C-N: [NH2] + [CH2]NC(CC(O)Cl)Sc1nnncc1F | 3.625
- C-N: [CH2]N + [NH]C(CC(O)Cl)Sc1nnncc1F | 3.633
- C-N: [NH]CN + OC(Cl)C[CH]Sc1nnncc1F | 3.662
- C-C: NCN[CH]Sc1nnncc1F + [CH2]C(O)Cl | 3.689
- C-C: [CH2]C(NCN)Sc1nnncc1F + O[CH]Cl | 3.952
- C-O: NCNC(C[CH]Cl)Sc1nnncc1F + [OH] | 4.360
- C-Cl: NCNC(C[CH]O)Sc1nnncc1F + [Cl] | 3.658
- C-S: NCN[CH]CC(O)Cl + Fc1cnnnc1[S] | 3.223
- C-S: NCNC([S])CC(O)Cl + Fc1[c]nnnc1 | 3.786
- C-F: NCNC(CC(O)Cl)Sc1[c]cnnn1 + [F] | 5.299
- N-H: [NH]CNC(CC(O)Cl)Sc1nnncc1F + [H] | 4.427
- C-H: N[CH]NC(CC(O)Cl)Sc1nnncc1F + [H] | 4.060
- N-H: NC[N]C(CC(O)Cl)Sc1nnncc1F + [H] | 4.324
- C-H: NCN[C](CC(O)Cl)Sc1nnncc1F + [H] | 4.024
- C-H: NCNC([CH]C(O)Cl)Sc1nnncc1F + [H] | 4.387
- C-H: NCNC(C[C](O)Cl)Sc1nnncc1F + [H] | 4.190
- O-H: NCNC(CC([O])Cl)Sc1nnncc1F + [H] | 4.623
- C-H: NCNC(CC(O)Cl)Sc1nnn[c]c1F + [H] | 4.759

### CN(C)CC(=O)C=CCBr

- C-N: [CH3] + C[N]CC(=O)C=CCBr | 3.447
- C-N: C[N]C + [CH2]C(=O)C=CCBr | 3.167
- C-C: [CH2]N(C)C + O=[C]C=CCBr | 3.262
- C-C: CN(C)C[C]=O + [CH]=CCBr | 4.131
- C-C: [CH]=CC(=O)CN(C)C + [CH2]Br | 4.375
- C-Br: [CH2]C=CC(=O)CN(C)C + [Br] | 2.269
- C-H: [CH2]N(C)CC(=O)C=CCBr + [H] | 4.037
- C-H: CN(C)[CH]C(=O)C=CCBr + [H] | 3.272
- C-H: CN(C)CC(=O)[C]=CCBr + [H] | 4.750
- C-H: CN(C)CC(=O)C=[C]CBr + [H] | 4.700
- C-H: CN(C)CC(=O)C=C[CH]Br + [H] | 3.553

### CS(=O)c1ccc(C(N)=O)o1

- C-S: [CH3] + NC(=O)c1ccc([S]=O)o1 | 2.208
- C-S: C[S]=O + NC(=O)c1cc[c]o1 | 2.984
- C-C: CS(=O)c1cc[c]o1 + N[C]=O | 4.738
- C-N: CS(=O)c1ccc([C]=O)o1 + [NH2] | 4.347
- C-H: [CH2]S(=O)c1ccc(C(N)=O)o1 + [H] | 4.471
- C-H: CS(=O)c1[c]cc(C(N)=O)o1 + [H] | 5.240
- C-H: CS(=O)c1c[c]c(C(N)=O)o1 + [H] | 5.259
- N-H: CS(=O)c1ccc(C([NH])=O)o1 + [H] | 4.892

### CCOC(=O)c1cccc(S(C)(=O)=O)c1

- C-C: [CH3] + [CH2]OC(=O)c1cccc(S(C)(=O)=O)c1 | 3.929
- C-O: [CH2]C + CS(=O)(=O)c1cccc(C([O])=O)c1 | 3.952
- C-O: CC[O] + CS(=O)(=O)c1cccc([C]=O)c1 | 4.413
- C-C: CCO[C]=O + CS(=O)(=O)c1c[c]ccc1 | 4.657
- C-S: CCOC(=O)c1c[c]ccc1 + C[S](=O)=O | 3.584
- C-S: CCOC(=O)c1cccc([S](=O)=O)c1 + [CH3] | 3.120
- C-H: [CH2]COC(=O)c1cccc(S(C)(=O)=O)c1 + [H] | 4.467
- C-H: C[CH]OC(=O)c1cccc(S(C)(=O)=O)c1 + [H] | 4.242
- C-H: CCOC(=O)c1[c]ccc(S(C)(=O)=O)c1 + [H] | 4.964
- C-H: CCOC(=O)c1c[c]cc(S(C)(=O)=O)c1 + [H] | 4.922
- C-H: CCOC(=O)c1cc[c]c(S(C)(=O)=O)c1 + [H] | 4.970
- C-H: [CH2]S(=O)(=O)c1cccc(C(=O)OCC)c1 + [H] | 4.526
- C-H: CCOC(=O)c1[c]c(S(C)(=O)=O)ccc1 + [H] | 5.007

### COCCN(C)C(=O)C[Si](C)(C)C

- C-O: [CH3] + CN(CC[O])C(=O)C[Si](C)(C)C | 3.616
- C-O: C[O] + [CH2]CN(C)C(=O)C[Si](C)(C)C | 3.821
- C-C: [CH2]OC + [CH2]N(C)C(=O)C[Si](C)(C)C | 3.490
- C-N: [CH2]COC + C[N]C(=O)C[Si](C)(C)C | 3.930
- C-N: COCC[N]C(=O)C[Si](C)(C)C + [CH3] | 3.862
- C-N: C[N]CCOC + C[Si](C)(C)C[C]=O | 3.981
- C-C: COCCN(C)[C]=O + [CH2][Si](C)(C)C | 3.758
- C-Si: [CH2]C(=O)N(C)CCOC + C[Si](C)C | 3.935
- C-Si: COCCN(C)C(=O)C[Si](C)C + [CH3] | 4.050
- C-H: [CH2]OCCN(C)C(=O)C[Si](C)(C)C + [H] | 4.181
- C-H: CO[CH]CN(C)C(=O)C[Si](C)(C)C + [H] | 4.154
- C-H: COC[CH]N(C)C(=O)C[Si](C)(C)C + [H] | 4.095
- C-H: [CH2]N(CCOC)C(=O)C[Si](C)(C)C + [H] | 4.014
- C-H: COCCN(C)C(=O)[CH][Si](C)(C)C + [H] | 4.188
- C-H: [CH2][Si](C)(C)CC(=O)N(C)CCOC + [H] | 4.383